Spiral of single atoms of H and Li, H14Li14, calculated

Start (Å):
Li (-1.52, -0.06, -0.05); H (-1.19, -1.51, 0.03); Li (0.17, -2.31, -0.02); H (1.61, -1.97, -0.04); Li (2.79, -0.91, 0.06); H (3.08, 0.58, 0.09); Li (2.63, 2.20, -0.04); H (1.44, 3.28, -0.07); Li (0.12, 3.66, 0.02); H (-1.35, 3.63, -0.08); Li (-2.88, 2.92, -0.12); H (-3.78, 1.68, -0.04); Li (-4.47, 0.29, 0.04); H (-4.57, -1.21, 0.01); Li (-3.98, -2.69, -0.03); H (-2.98, -4.04, -0.04); Li (-1.70, -4.79, -0.05); H (-0.18, -5.19, -0.02); Li (1.35, -5.31, -0.06); H (2.67, -4.75, -0.05); Li (4.05, -3.94, 0.16); H (5.13, -2.72, -0.08); Li (5.81, -1.32, -0.01); H (6.01, 0.18, 0.05); Li (6.02, 1.82, -0.04); H (5.41, 3.19, 0.01); Li (4.47, 4.59, 0.07); H (3.34, 5.67, 0.09)

Relaxed: H14Li14
Energy released: 5.5 eV, ±2%

Relaxed positions (Å):
Li -0.92 0.70 -0.04
H -1.23 -1.13 -0.04
Li 0.04 -2.43 -0.06
H 1.82 -2.53 -0.02
Li 3.21 -1.53 0.01
H 3.36 0.18 0.01
Li 2.25 1.60 -0.02
H 0.47 1.93 -0.01
Li 0.30 3.97 0.05
H -1.34 4.53 0.02
Li -2.40 3.29 -0.05
H -2.59 1.59 -0.07
Li -3.88 0.48 -0.03
H -4.37 -1.08 0.02
Li -3.00 -2.15 -0.01
H -2.96 -3.87 -0.04
Li -1.62 -4.80 -0.10
H -0.01 -4.30 -0.12
Li 1.75 -4.36 -0.07
H 3.25 -5.21 -0.02
Li 4.50 -4.11 0.04
H 4.90 -2.42 0.07
Li 6.05 -1.13 0.08
H 6.35 0.51 0.06
Li 4.81 1.30 0.01
H 3.76 2.70 -0.04
Li 3.27 4.31 0.04
H 1.75 4.91 0.11

Heated to 2200 K, 1.5 ps at each temperature: H6Li7, H4Li3, HLi2, HLi, 2 H and Li

* * *

Stick-man of single atoms of H and N, H9N9

Start (Å):
H (0.57, 0.96, -0.03); H (-0.47, 0.92, 0.01); H (-1.17, 0.10, -0.08); H (-0.55, -0.86, -0.08); H (0.40, -0.95, -0.02); N (0.05, -2.14, -0.01); N (0.07, -3.19, 0.01); N (0.02, -4.47, 0.10); H (-2.44, -0.54, -0.03); H (-1.54, -1.10, -0.05); H (1.41, -1.92, -0.02); H (2.60, -1.64, 0.02); N (-1.76, -7.30, 0.12); N (-1.31, -6.44, 0.01); N (-0.75, -5.59, -0.05); N (0.84, -5.70, 0.09); N (1.30, -6.49, 0.14); N (1.81, -7.35, -0.08)

Relaxed: HN3, 2 N3 and 4 H2 (hydrogen)
Energy released: 891 kcal/mol, ±2%

Heated to 2200 K, 1.5 ps at each temperature: HN3, 4 H2 (hydrogen) and 3 N2 (nitrogen)

* * *

Tree of single atoms of C and N, C8N4

Start (Å):
C (-0.04, 0.07, -0.06); C (-0.03, 1.42, -0.09); C (0.02, 2.91, -0.02); C (0.03, 4.33, 0.04); C (0.04, 5.66, 0.03); C (-0.01, 7.10, -0.03); N (-3.00, 3.09, 0.16); N (-1.39, 2.44, -0.08); N (1.48, 2.62, -0.02); N (3.05, 2.99, -0.01); C (-1.98, 5.68, -0.06); C (2.06, 5.72, -0.07)

Relaxed: C8 and 2 N2 (nitrogen)
Energy released: 2692 kJ/mol, ±2%

Relaxed positions (Å):
C 0.61 0.24 -0.20
C 0.47 1.52 -0.12
C 0.33 2.80 -0.03
C 0.20 4.05 0.09
C 0.01 5.34 0.20
C -0.96 6.45 -0.24
N -3.85 2.90 -0.06
N -3.05 3.55 0.32
N 3.79 2.44 0.06
N 4.57 1.69 0.24
C -2.03 6.39 -1.01
C 0.16 6.67 0.57

* * *

Wheel of single atoms of N, N26

Start (Å):
N 3.45 1.33 -0.04
N 2.89 2.40 -0.10
N 2.04 3.36 -0.07
N 0.70 3.76 0.04
N -0.65 3.75 0.02
N -1.96 3.50 -0.03
N -2.87 2.48 -0.02
N -3.48 1.22 -0.03
N -3.84 0.03 0.06
N -3.54 -1.20 -0.10
N -2.88 -2.45 -0.03
N -1.96 -3.31 -0.02
N -0.64 -3.76 -0.04
N 0.68 -3.74 -0.07
N 1.92 -3.45 0.00
N 2.90 -2.60 0.01
N 3.45 -1.34 0.10
N -2.49 -0.03 0.02
N -1.27 -0.01 0.07
N -0.04 -0.07 0.00
N 1.40 -0.04 -0.05
N 2.53 0.04 0.00
N 0.02 -2.52 -0.06
N 0.05 -1.27 -0.07
N -0.01 1.28 0.04
N -0.06 2.60 0.05

Relaxed: 2 N3 and 10 N2 (nitrogen)
Energy released: 87.9 eV, ±2%

Heated to 2200 K, 1.5 ps at each temperature: 13 N2